# Proton affinities (calculated, isolated molecules, 298.15 K, from a machine-learned potential, ±0.5 kcal/mol)

## CC(C)(CNC(=O)c1nnns1)c1cnccn1

ion formed: atom; proton affinity (kcal/mol)
- CC(C)(CNC(=O)c1nnns1)c1cncc[nH+]1: N; 222.9
- CC(C)(CNC(=O)c1nnns1)c1c[nH+]ccn1: N; 217.0
- CC(C)(CNC(=[OH+])c1nnns1)c1cnccn1: O; 209.1
- CC(C)(CNC(=O)c1n[nH+]ns1)c1cnccn1: N; 202.1
- CC(C)(CNC(=O)c1nn[nH+]s1)c1cnccn1: N; 196.2

## OC1COC(Br)C1

- [OH2+]C1COC(Br)C1: O; 189.4
- OC1C[OH+]C(Br)C1: O; 186.2

## NC1CC1C=C[N+](=O)[O-]

- [NH3+]C1CC1C=C[N+](=O)[O-]: N; 213.0

## O=P(O)(O)OCC(O)Cc1ccccc1

- OC(COP(O)(O)=[OH+])Cc1ccccc1: O; 219.4
- O=P(O)(O)[OH+]CC(O)Cc1ccccc1: O; 186.6

## CCc1ccc2ccc(S)cc2n1

- CCc1ccc2ccc(S)cc2[nH+]1: N; 232.6
- CCc1ccc2ccc([SH2+])cc2n1: S; 191.2

## CS(=O)C(CO)OP(=O)(O)O

- CS(=[OH+])C(CO)OP(=O)(O)O: O; 214.1
- CS(=O)C(CO)OP(O)(O)=[OH+]: O; 213.6